Relaxed molecules: calculated positions (Å); atoms in the order of the SMILES, hydrogens last

atom x y z
C1 2.125 -0.350 1.828
C2 1.259 -0.307 0.805
C3 0.286 0.776 0.721
C4 -0.669 0.856 -0.203
O5 -1.498 1.968 -0.206
C6 -2.496 1.943 -1.108
F7 -2.043 1.864 -2.362
F8 -3.189 3.057 -0.981
F9 -3.316 0.907 -0.929
C10 1.322 -1.349 -0.280
N11 0.062 -2.093 -0.382
H12 2.112 0.401 2.606
H13 2.866 -1.134 1.900
H14 0.358 1.570 1.454
H15 -0.868 0.099 -0.947
H16 2.190 -1.986 -0.089
H17 1.486 -0.852 -1.240
H18 0.145 -2.816 -1.084
H19 -0.132 -2.556 0.496

Bonds of each atom but hydrogen, with their lengths:
C1: C2 1.341, H12 1.081, H13 1.081
C2: C1 1.341, C3 1.458, C10 1.506
C3: C2 1.458, C4 1.331, H14 1.083
C4: C3 1.331, O5 1.387, H15 1.080
O5: C4 1.387, C6 1.345
C6: O5 1.345, F7 1.336, F8 1.318, F9 1.333
F7: C6 1.336
F8: C6 1.318
F9: C6 1.333
C10: C2 1.506, N11 1.467, H16 1.093, H17 1.093
N11: C10 1.467, H18 1.011, H19 1.011

Double bonds: C1=C2, C3=C4

C3=C4 E: C2 and O5 on opposite sides

SMILES: C=C(/C=C/OC(F)(F)F)CN

---

atom x y z
C1 2.093 -2.190 2.352
O2 1.629 -1.051 1.621
C3 0.555 -1.290 0.852
O4 0.019 -2.371 0.787
C5 0.112 -0.086 0.103
C6 0.741 1.149 0.248
C7 0.268 2.230 -0.486
C8 -0.808 2.086 -1.351
C9 -1.439 0.848 -1.497
N10 -2.480 0.686 -2.413
C11 -0.969 -0.237 -0.762
H12 1.321 -2.543 3.032
H13 2.961 -1.848 2.902
H14 2.359 -2.993 1.671
H15 1.576 1.255 0.922
H16 0.741 3.197 -0.385
H17 -1.161 2.934 -1.924
H18 -2.999 1.526 -2.607
H19 -3.091 -0.088 -2.213
H20 -1.430 -1.211 -0.851

Bonds of each atom but hydrogen, with their lengths:
C1: O2 1.431, H12 1.088, H13 1.083, H14 1.086
O2: C1 1.431, C3 1.342
C3: O2 1.342, O4 1.208, C5 1.486
O4: C3 1.208
C5: C3 1.486, C6 1.394, C11 1.393
C6: C5 1.394, C7 1.390, H15 1.078
C7: C6 1.390, C8 1.388, H16 1.081
C8: C7 1.388, C9 1.397, H17 1.083
C9: C8 1.397, N10 1.396, C11 1.392
N10: C9 1.396, H18 1.006, H19 1.006
C11: C5 1.393, C9 1.392, H20 1.081

Double bond: C3=O4
Aromatic bonds: C5:C6, C5:C11, C6:C7, C7:C8, C8:C9, C9:C11

SMILES: COC(=O)c1cccc(N)c1

---

atom x y z
O1 2.470 0.134 -0.278
C2 1.967 0.684 0.675
C3 0.572 0.454 1.175
C4 -0.267 -0.538 0.376
C5 -1.265 -1.222 1.286
F6 -0.608 -1.878 2.320
C7 -1.033 0.104 -0.781
C8 -0.158 0.733 -1.854
O9 0.683 -0.205 -2.487
H10 2.561 1.404 1.263
H11 0.082 1.431 1.250
H12 0.691 0.106 2.206
H13 0.394 -1.310 -0.024
H14 -1.843 -1.966 0.740
H15 -1.946 -0.500 1.741
H16 -1.653 -0.658 -1.259
H17 -1.707 0.871 -0.385
H18 0.427 1.561 -1.438
H19 -0.797 1.154 -2.630
H20 1.429 -0.357 -1.896

Bonds of each atom but hydrogen, with their lengths:
O1: C2 1.210
C2: O1 1.210, C3 1.500, H10 1.103
C3: C2 1.500, C4 1.525, H11 1.096, H12 1.095
C4: C3 1.525, C5 1.514, C7 1.529, H13 1.092
C5: C4 1.514, F6 1.390, H14 1.089, H15 1.092
F6: C5 1.390
C7: C4 1.529, C8 1.521, H16 1.092, H17 1.095
C8: C7 1.521, O9 1.410, H18 1.096, H19 1.090
O9: C8 1.410, H20 0.964

Double bond: O1=C2

C4 [C@@H]: H13, C5, C7 clockwise seen from C3

SMILES: O=CC[C@@H](CF)CCO

---

atom x y z
C1 2.838 -1.004 -0.196
C2 2.007 -0.228 -1.206
C3 0.715 0.293 -0.626
O4 -0.085 -0.825 -0.243
C5 -1.276 -0.538 0.302
C6 -1.805 0.669 0.529
C7 -3.144 0.768 1.142
F8 -3.093 1.474 2.310
F9 -3.999 1.457 0.332
H10 2.301 -1.884 0.151
H11 3.779 -1.332 -0.634
H12 3.068 -0.386 0.672
H13 2.568 0.634 -1.574
H14 1.779 -0.851 -2.071
H15 0.904 0.912 0.257
H16 0.163 0.889 -1.355
H17 -1.813 -1.441 0.559
H18 -1.308 1.597 0.291
H19 -3.595 -0.200 1.358

Bonds of each atom but hydrogen, with their lengths:
C1: C2 1.521, H10 1.088, H11 1.089, H12 1.090
C2: C1 1.521, C3 1.509, H13 1.092, H14 1.090
C3: C2 1.509, O4 1.427, H15 1.095, H16 1.091
O4: C3 1.427, C5 1.341
C5: O4 1.341, C6 1.337, H17 1.082
C6: C5 1.337, C7 1.476, H18 1.079
C7: C6 1.476, F8 1.366, F9 1.364, H19 1.090
F8: C7 1.366
F9: C7 1.364

Double bond: C5=C6

C5=C6 E: O4 and C7 on opposite sides

SMILES: CCCO/C=C/C(F)F

---

atom x y z
C1 -2.128 -2.239 -0.276
O2 -1.157 -1.255 -0.007
C3 -0.809 -0.548 -1.170
C4 0.221 0.485 -0.865
C5 0.738 0.704 0.350
C6 1.740 1.721 0.604
C7 2.247 1.930 1.821
Cl8 3.438 3.136 2.139
H9 -2.347 -2.741 0.662
H10 -1.759 -2.971 -0.999
H11 -3.047 -1.790 -0.667
H12 -0.423 -1.240 -1.932
H13 -1.698 -0.068 -1.602
H14 0.551 1.083 -1.708
H15 0.399 0.100 1.182
H16 2.081 2.328 -0.225
H17 1.955 1.366 2.694

Bonds of each atom but hydrogen, with their lengths:
C1: O2 1.408, H9 1.086, H10 1.093, H11 1.095
O2: C1 1.408, C3 1.405
C3: O2 1.405, C4 1.490, H12 1.099, H13 1.099
C4: C3 1.490, C5 1.338, H14 1.085
C5: C4 1.338, C6 1.450, H15 1.083
C6: C5 1.450, C7 1.335, H16 1.083
C7: C6 1.335, Cl8 1.725, H17 1.080
Cl8: C7 1.725

Double bonds: C4=C5, C6=C7

C4=C5 E: C3 and C6 on opposite sides
C6=C7 E: C5 and Cl8 on opposite sides

SMILES: COC/C=C/C=C/Cl

---

atom x y z
C1 0.967 3.601 0.062
C2 0.662 2.131 0.036
C3 1.605 1.194 0.451
C4 1.309 -0.165 0.455
C5 0.061 -0.617 0.040
C6 -0.279 -2.095 0.090
N7 -1.349 -2.441 1.017
S8 -1.111 -2.015 2.634
C9 -0.722 -2.540 -1.287
O10 -1.865 -2.555 -1.661
O11 0.318 -2.875 -2.066
C12 -0.888 0.315 -0.382
C13 -0.587 1.670 -0.384
H14 2.036 3.783 -0.045
H15 0.650 4.045 1.007
H16 0.449 4.125 -0.739
H17 2.581 1.529 0.778
H18 2.051 -0.879 0.789
H19 0.613 -2.652 0.373
H20 -2.252 -2.159 0.659
H21 -1.012 -0.670 2.548
H22 -0.047 -3.087 -2.935
H23 -1.860 -0.022 -0.720
H24 -1.331 2.380 -0.721

Bonds of each atom but hydrogen, with their lengths:
C1: C2 1.502, H14 1.090, H15 1.091, H16 1.088
C2: C1 1.502, C3 1.393, C13 1.396
C3: C2 1.393, C4 1.391, H17 1.082
C4: C3 1.391, C5 1.391, H18 1.083
C5: C4 1.391, C6 1.517, C12 1.395
C6: C5 1.517, N7 1.457, C9 1.513, H19 1.089
N7: C6 1.457, S8 1.689, H20 1.011
S8: N7 1.689, H21 1.351
C9: C6 1.513, O10 1.203, O11 1.342
O10: C9 1.203
O11: C9 1.342, H22 0.966
C12: C5 1.395, C13 1.388, H23 1.083
C13: C2 1.396, C12 1.388, H24 1.082

Double bond: C9=O10
Aromatic bonds: C2:C3, C2:C13, C3:C4, C4:C5, C5:C12, C12:C13

C6 [C@@H]: H19, N7, C9 clockwise seen from C5

SMILES: Cc1ccc([C@@H](NS)C(=O)O)cc1